## Tautomers, computed (gas phase, 298.15 K, machine-learned potential, ±0.5 kcal/mol)

tautomer A                  tautomer B                      ΔH (A to B) (kcal/mol)  ΔG (A to B) (kcal/mol)  B at equilibrium (%)
CC(=O)Nc1ccc(-c2ccccc2)cn1  CC(=O)N=c1ccc(-c2ccccc2)c[nH]1  8.5                     9.0                     <1
CC(=O)Nc1ccc(-c2ccccc2)cn1  C=C(O)Nc1ccc(-c2ccccc2)cn1      21.5                    22.3                    <1
CC(=O)Nc1ccc(-c2ccccc2)cn1  C=C(O)N=c1ccc(-c2ccccc2)c[nH]1  33.7                    34.7                    <1
CC(=O)Nc1ccc(-c2ccccc2)cn1  CC(O)=Nc1ccc(-c2ccccc2)cn1      6.0                     6.9                     <1
CC(=O)NCCCCC(F)(F)F         CC(O)=NCCCCC(F)(F)F             13.2                    12.8                    <1
CC(=O)NCCCCC(F)(F)F         C=C(O)NCCCCC(F)(F)F             25.4                    25.2                    <1
C=CN1CCC(C(C)C)CC1=O        C=CN1CCC(C(C)C)C=C1O            22.5                    22.5                    <1
Oc1nccc(-c2ccccc2)n1        O=c1nc(-c2ccccc2)cc[nH]1        2.8                     2.5                     1
Oc1nccc(-c2ccccc2)n1        O=c1nccc(-c2ccccc2)[nH]1        3.6                     3.3                     <1
CC(=O)CC(O)N(C)C            CC(O)=CC(O)N(C)C                7.1                     8.1                     <1
CC(=O)CC(O)N(C)C            C=C(O)CC(O)N(C)C                10.9                    11.9                    <1
O=C(O)CC=CCOO               OOCC=CC=C(O)O                   22.2                    20.0                    <1
COC(=O)CC=CN(C)C            COC(O)=CC=CN(C)C                17.7                    19.4                    <1
COC(N)C(=O)NCC(F)(F)F       COC(=N)C(O)NCC(F)(F)F           13.2                    13.9                    <1
COC(N)C(=O)NCC(F)(F)F       COC(N)=C(O)NCC(F)(F)F           26.2                    26.3                    <1
COC(N)C(=O)NCC(F)(F)F       COC(N)C(O)=NCC(F)(F)F           13.4                    13.7                    <1